**Computed proton affinity by substituent (isolated molecules, 298.15 K, ±0.02 eV)**

substituent: molecule; product; proton affinity (eV)
formyl: NC(F)C(=O)NCC=O; [NH3+]C(F)C(=O)NCC=O; 9.089
ethynyl: C#CCNC(=O)C(N)F; C#CCNC(=O)C([NH3+])F; 9.012
2-oxopropyl: CC(=O)CCNC(=O)C(N)F; CC(=O)CCNC(=O)C([NH3+])F; 9.418
methyl: CCNC(=O)C(N)F; CCNC(=O)C([NH3+])F; 9.112
bromo: NC(F)C(=O)NCBr; [NH3+]C(F)C(=O)NCBr; 8.857
isopropyl: CC(C)CNC(=O)C(N)F; CC(C)CNC(=O)C([NH3+])F; 9.154
methylthio: CSCNC(=O)C(N)F; CSCNC(=O)C([NH3+])F; 9.003
methoxycarbonyl: COC(=O)CNC(=O)C(N)F; COC(=O)CNC(=O)C([NH3+])F; 9.243